Isomers (calculated, gas phase, 298.15 K, ±0.009 eV)

C10H13NO2:

isomer,ΔH relative to the lowest isomer listed (eV)
Nc1ccc([C@H](O)C[C@H]2CO2)cc1,0.000
Nc1ccc([C@H](O)C[C@@H]2CO2)cc1,0.005

C5H9N3O3:

isomer,ΔH relative to the lowest isomer listed (eV)
CN(C)[C@H]1C(=O)N[C@@H]1[N+](=O)[O-],0.000
CN(C)[C@H]1C(=O)N[C@H]1[N+](=O)[O-],0.048

C6H7F3O3:

isomer,ΔH relative to the lowest isomer listed (eV)
O=C1O[C@H](C(F)(F)F)C[C@H]1CO,0.000
O=C1O[C@H](C(F)(F)F)C[C@@H]1CO,0.032

C9H12O2:

isomer,ΔH relative to the lowest isomer listed (eV)
OCCC/C=C/c1ccco1,0.000
OCCC/C=C\c1ccco1,0.002

C7H12O2:

isomer,ΔH relative to the lowest isomer listed (eV)
C=CCOC/C=C/CO,0.000
C=CCOC/C=C\CO,0.020

C7H9NO2:

isomer,ΔH relative to the lowest isomer listed (eV)
CC(=O)C[C@H](O)/C=C/C#N,0.000
CC(=O)C[C@H](O)/C=C\C#N,0.024